Computed conformers of C=CN[C@]1(CC)CC[C@@H]2CCN[C@H]21 (gas phase, atoms numbered as in the SMILES, hydrogens last, ±0.4 kJ/mol)

conformer: shape, relative energy (kJ/mol)
- 1: C1-C2-N3-C4 146°; C2-N3-C4-C5 -59°; N3-C4-C5-C6 -55°, 0.00
- 2: C1-C2-N3-C4 -11°; C2-N3-C4-C5 -57°; N3-C4-C5-C6 -49°, 0.54
- 3: C1-C2-N3-C4 -141°; C2-N3-C4-C5 -66°; N3-C4-C5-C6 -53°, 1.39
- 4: C1-C2-N3-C4 -147°; C2-N3-C4-C5 56°; N3-C4-C5-C6 46°, 3.20
- 5: C1-C2-N3-C4 -22°; C2-N3-C4-C5 -57°; N3-C4-C5-C6 -55°, 4.49